## Bond dissociation enthalpies (calculated, gas phase, 298.15 K, ±0.5 kcal/mol)

### CC(C)CNC(=O)NCCN

bond: radicals formed, bond dissociation enthalpy (kcal/mol)
C-C: [CH2]NC(=O)NCC(C)C + [CH2]N, 78.2
C-C: isopropyl radical (C[CH]C) + [CH2]NC(=O)NCCN, 82.0
C-N: [CH2]CNC(=O)NCC(C)C + amino radical ([NH2]), 88.1
C-C: methyl radical ([CH3]) + C[CH]CNC(=O)NCCN, 88.8
C-N: [CH2]C(C)C + [NH]C(=O)NCCN, 91.0
C-H: CC(C)CNC(=O)NC[CH]N + hydrogen atom ([H]), 91.4
C-N: CC(C)CNC([NH])=O + [CH2]CN, 92.0
C-H: CC(C)CNC(=O)N[CH]CN + hydrogen atom ([H]), 92.3
C-N: CC(C)C[NH] + NCCN[C]=O, 93.5
C-N: CC(C)CN[C]=O + [NH]CCN, 94.1
C-H: CC(C)[CH]NC(=O)NCCN + hydrogen atom ([H]), 94.5
C-H: C[C](C)CNC(=O)NCCN + hydrogen atom ([H]), 97.3
N-H: CC(C)CNC(=O)NCC[NH] + hydrogen atom ([H]), 99.2
C-H: [CH2]C(C)CNC(=O)NCCN + hydrogen atom ([H]), 102.1
N-H: CC(C)C[N]C(=O)NCCN + hydrogen atom ([H]), 102.2
N-H: CC(C)CNC(=O)[N]CCN + hydrogen atom ([H]), 102.4

### COCOc1cccc(S)c1

C-O: [CH2]OC + [O]c1cccc(S)c1, 69.6
S-H: COCOc1cccc([S])c1 + hydrogen atom ([H]), 80.3
C-O: methyl radical ([CH3]) + [O]COc1cccc(S)c1, 84.2
C-S: COCOc1c[c]ccc1 + sulfanyl radical ([SH]), 87.6
C-O: methoxy radical (C[O]) + [CH2]Oc1cccc(S)c1, 89.5
C-H: CO[CH]Oc1cccc(S)c1 + hydrogen atom ([H]), 97.6
C-H: [CH2]OCOc1cccc(S)c1 + hydrogen atom ([H]), 97.7
C-O: COC[O] + Sc1c[c]ccc1, 100.5
C-H: COCOc1c[c]cc(S)c1 + hydrogen atom ([H]), 112.6
C-H: COCOc1[c]c(S)ccc1 + hydrogen atom ([H]), 113.3
C-H: COCOc1cc[c]c(S)c1 + hydrogen atom ([H]), 113.8
C-H: COCOc1[c]ccc(S)c1 + hydrogen atom ([H]), 114.0

### O=S(=O)(O)CC(F)F

C-S: O=[S](=O)O + [CH2]C(F)F, 77.4
O-S: O=[S](=O)CC(F)F + hydroxyl radical ([OH]), 91.2
C-C: [CH2]S(=O)(=O)O + F[CH]F, 95.3
C-H: O=S(=O)(O)C[C](F)F + hydrogen atom ([H]), 102.5
C-H: O=S(=O)(O)[CH]C(F)F + hydrogen atom ([H]), 104.6
O-H: [O]S(=O)(=O)CC(F)F + hydrogen atom ([H]), 110.4
C-F: O=S(=O)(O)C[CH]F + fluorine atom ([F]), 118.8